**Conformers (computed, gas phase, atoms numbered as in the SMILES, hydrogens last, ±0.1 kcal/mol)**

**NC[C@@H]1CCC[C@H](CNc2ccccc2)[C@H](N)CC1**

conformer: shape, ΔE (kcal/mol)
1: H20-N1-C2-C3 -173°; N1-C2-C3-C4 -170°; C6-C7-C8-N9 -174°; C7-C8-N9-C10 -61°; C8-N9-C10-C11 155°, 0.00
2: H20-N1-C2-C3 69°; N1-C2-C3-C4 -171°; C6-C7-C8-N9 -50°; C7-C8-N9-C10 -171°; C8-N9-C10-C11 163°; hydrogen bond N9-H···N17 2.19 Å, 1.48
3: H20-N1-C2-C3 56°; N1-C2-C3-C4 -168°; C6-C7-C8-N9 -58°; C7-C8-N9-C10 177°; C8-N9-C10-C11 163°; hydrogen bond N9-H···N17 2.07 Å, 2.11
4: H20-N1-C2-C3 60°; N1-C2-C3-C4 -58°; C6-C7-C8-N9 70°; C7-C8-N9-C10 -169°; C8-N9-C10-C11 163°, 2.24
5: H20-N1-C2-C3 -172°; N1-C2-C3-C4 -169°; C6-C7-C8-N9 70°; C7-C8-N9-C10 62°; C8-N9-C10-C11 24°, 2.47

**NC[C@@H]1CCC[C@@](NN)(Sc2ccc(Cl)cn2)N1**

1: H19-N1-C2-C3 85°; N1-C2-C3-C4 71°; C6-C7-N8-N9 177°; C7-N8-N9-H31 83°; C6-C7-S10-C11 -54°; hydrogen bond N8-H···N17 2.28 Å, 0.00
2: H19-N1-C2-C3 76°; N1-C2-C3-C4 -64°; C6-C7-N8-N9 -176°; C7-N8-N9-H31 -80°; C6-C7-S10-C11 -65°; hydrogen bond N8-H···N17 2.09 Å, 0.23
3: H19-N1-C2-C3 62°; N1-C2-C3-C4 179°; C6-C7-N8-N9 52°; C7-N8-N9-H31 -34°; C6-C7-S10-C11 -172°; hydrogen bond N18-H···N17 2.18 Å, 1.10
4: H19-N1-C2-C3 -55°; N1-C2-C3-C4 -170°; C6-C7-N8-N9 173°; C7-N8-N9-H31 89°; C6-C7-S10-C11 -52°, 2.83
5: H19-N1-C2-C3 75°; N1-C2-C3-C4 -170°; C6-C7-N8-N9 -180°; C7-N8-N9-H31 151°; C6-C7-S10-C11 65°; C2 on C3 axial; N8 on C7 axial; S10 on C7 equatorial, 2.94

**NC[C@@H]1CCC[C@](NN)(Sc2ccc(Cl)cn2)N1**

1: H19-N1-C2-C3 56°; N1-C2-C3-C4 58°; C6-C7-N8-N9 179°; C7-N8-N9-H31 -155°; C6-C7-S10-C11 76°; C2 on C3 equatorial; N8 on C7 axial; S10 on C7 equatorial; hydrogen bond N8-H···N17 2.11 Å, 0.00
2: H19-N1-C2-C3 -55°; N1-C2-C3-C4 -66°; C6-C7-N8-N9 179°; C7-N8-N9-H31 -156°; C6-C7-S10-C11 69°; C2 on C3 equatorial; N8 on C7 axial; S10 on C7 equatorial; hydrogen bond N8-H···N17 2.10 Å, 0.46
3: H19-N1-C2-C3 -67°; N1-C2-C3-C4 178°; C6-C7-N8-N9 179°; C7-N8-N9-H31 -159°; C6-C7-S10-C11 -158°; C2 on C3 equatorial; N8 on C7 axial; S10 on C7 equatorial, 3.89
4: H19-N1-C2-C3 75°; N1-C2-C3-C4 -64°; C6-C7-N8-N9 -178°; C7-N8-N9-H31 30°; C6-C7-S10-C11 -142°; C2 on C3 equatorial; N8 on C7 axial; S10 on C7 equatorial; hydrogen bond N18-H···N17 2.16 Å, 4.28
5: H19-N1-C2-C3 55°; N1-C2-C3-C4 59°; C6-C7-N8-N9 -60°; C7-N8-N9-H31 81°; C6-C7-S10-C11 -174°; hydrogen bond N18-H···N17 2.28 Å, 5.32

**NC[C@@H]1CCC[C@@H](OC(=O)c2nccc3cnccc23)C1**

1: H22-N1-C2-C3 166°; N1-C2-C3-C4 61°; C6-C7-O8-C9 -79°; C7-O8-C9-O10 -3°; O8-C9-C11-N12 -29°; C2 on C3 equatorial; O8 on C7 axial, 0.00
2: H22-N1-C2-C3 72°; N1-C2-C3-C4 -62°; C6-C7-O8-C9 -157°; C7-O8-C9-O10 -2°; O8-C9-C11-N12 -30°; C2 on C3 equatorial; O8 on C7 axial, 0.40
3: H22-N1-C2-C3 71°; N1-C2-C3-C4 -170°; C6-C7-O8-C9 -154°; C7-O8-C9-O10 5°; O8-C9-C11-N12 32°; C2 on C3 axial; O8 on C7 equatorial, 2.09
4: H22-N1-C2-C3 -57°; N1-C2-C3-C4 -62°; C6-C7-O8-C9 -84°; C7-O8-C9-O10 5°; O8-C9-C11-N12 133°; C2 on C3 equatorial; O8 on C7 axial, 2.26
5: H22-N1-C2-C3 -83°; N1-C2-C3-C4 61°; C6-C7-O8-C9 -160°; C7-O8-C9-O10 2°; O8-C9-C11-N12 30°; C2 on C3 axial; O8 on C7 equatorial, 3.77

**NC[C@@H]1CCC[C@H](OC(=O)c2nccc3cnccc23)C1**

1: H22-N1-C2-C3 172°; N1-C2-C3-C4 -64°; C6-C7-O8-C9 159°; C7-O8-C9-O10 -3°; O8-C9-C11-N12 -28°; C2 on C3 equatorial; O8 on C7 equatorial, 0.00
2: H22-N1-C2-C3 -73°; N1-C2-C3-C4 -175°; C6-C7-O8-C9 80°; C7-O8-C9-O10 3°; O8-C9-C11-N12 30°; C2 on C3 equatorial; O8 on C7 equatorial, 0.08
3: H22-N1-C2-C3 61°; N1-C2-C3-C4 -61°; C6-C7-O8-C9 81°; C7-O8-C9-O10 4°; O8-C9-C11-N12 34°; C2 on C3 equatorial; O8 on C7 equatorial, 0.17
4: H22-N1-C2-C3 -169°; N1-C2-C3-C4 -63°; C6-C7-O8-C9 85°; C7-O8-C9-O10 -1°; O8-C9-C11-N12 -28°; C2 on C3 equatorial; O8 on C7 equatorial, 0.19
5: H22-N1-C2-C3 68°; N1-C2-C3-C4 -175°; C6-C7-O8-C9 157°; C7-O8-C9-O10 -4°; O8-C9-C11-N12 -33°; C2 on C3 equatorial; O8 on C7 equatorial, 0.22

**NC[C@@H]1CCC[C@@H]1OC(=O)c1cc(C#C[C@@H]2CCNCN2)ns1**

1: H24-N1-C2-C3 70°; N1-C2-C3-C4 -180°; C6-C7-O8-C9 85°; C7-O8-C9-O10 -1°; O8-C9-C11-C12 -179°; C15 on C16 equatorial, 0.00
2: H24-N1-C2-C3 175°; N1-C2-C3-C4 -63°; C6-C7-O8-C9 82°; C7-O8-C9-O10 1°; O8-C9-C11-C12 -1°; C15 on C16 equatorial, 1.24
3: H24-N1-C2-C3 -165°; N1-C2-C3-C4 61°; C6-C7-O8-C9 76°; C7-O8-C9-O10 1°; O8-C9-C11-C12 179°; C15 on C16 axial, 1.70
4: H24-N1-C2-C3 -168°; N1-C2-C3-C4 -65°; C6-C7-O8-C9 74°; C7-O8-C9-O10 1°; O8-C9-C11-C12 179°; C15 on C16 equatorial, 2.13
5: H24-N1-C2-C3 -72°; N1-C2-C3-C4 52°; C6-C7-O8-C9 166°; C7-O8-C9-O10 0°; O8-C9-C11-C12 -2°; C15 on C16 axial, 2.50